Calculated conformers (gas phase, atoms numbered as in the SMILES, hydrogens last, from a machine-learned potential, ±0.4 kJ/mol)

**O=Cc1cccc(NCBr)c1**

conformer  shape                                                    ΔE (kJ/mol)
1          O1-C2-C3-C4 179°; C6-C7-N8-C9 9°; C7-N8-C9-Br10 69°      0.00
2          O1-C2-C3-C4 -178°; C6-C7-N8-C9 -169°; C7-N8-C9-Br10 68°  0.62
3          O1-C2-C3-C4 -1°; C6-C7-N8-C9 -173°; C7-N8-C9-Br10 68°    1.72
4          O1-C2-C3-C4 0°; C6-C7-N8-C9 -9°; C7-N8-C9-Br10 -69°      2.25

**CS[C@@H]1CCCOC1**

conformer  shape                                   ΔE (kJ/mol)
1          C1-S2-C3-C4 -168°; S2 on C3 equatorial  0.00
2          C1-S2-C3-C4 -73°; S2 on C3 equatorial   3.03
3          C1-S2-C3-C4 63°; S2 on C3 equatorial    3.85
4          C1-S2-C3-C4 -75°                        21.97
5          C1-S2-C3-C4 70°                         24.25

**C=Cc1cccc(SC)c1F**

conformer  shape                                 ΔE (kJ/mol)
1          C1-C2-C3-C4 19°; C6-C7-S8-C9 -122°    0.00
2          C1-C2-C3-C4 18°; C6-C7-S8-C9 122°     0.06
3          C1-C2-C3-C4 -179°; C6-C7-S8-C9 -123°  1.85
4          C1-C2-C3-C4 176°; C6-C7-S8-C9 121°    1.89

**C[C@@H](C(N)=O)[C@@H]1CCN[C@@H]1CCc1ccccc1**

conformer  shape                                                                                                                              ΔE (kJ/mol)
1          C1-C2-C3-N4 163°; C2-C3-N4-H23 -178°; C1-C2-C6-C7 -78°; N9-C10-C11-C12 173°; C10-C11-C12-C13 -62°; hydrogen bond N4-H···N9 1.90 Å  0.00
2          C1-C2-C3-N4 25°; C2-C3-N4-H23 -11°; C1-C2-C6-C7 -79°; N9-C10-C11-C12 161°; C10-C11-C12-C13 70°; hydrogen bond N9-H···O5 2.16 Å     8.24
3          C1-C2-C3-N4 28°; C2-C3-N4-H23 -176°; C1-C2-C6-C7 -77°; N9-C10-C11-C12 176°; C10-C11-C12-C13 -58°; hydrogen bond N9-H···O5 2.18 Å   11.29
4          C1-C2-C3-N4 48°; C2-C3-N4-H23 -16°; C1-C2-C6-C7 -179°; N9-C10-C11-C12 62°; C10-C11-C12-C13 -178°                                   11.38
5          C1-C2-C3-N4 -7°; C2-C3-N4-H23 14°; C1-C2-C6-C7 60°; N9-C10-C11-C12 163°; C10-C11-C12-C13 170°                                      11.56

**C[C@@H](C(N)=O)[C@@H]1CCN[C@H]1CCc1ccccc1**

conformer  shape                                                                                                ΔE (kJ/mol)
1          C1-C2-C3-N4 18°; C2-C3-N4-H23 167°; C1-C2-C6-C7 52°; N9-C10-C11-C12 -69°; C10-C11-C12-C13 -68°       0.00
2          C1-C2-C3-N4 -110°; C2-C3-N4-H23 7°; C1-C2-C6-C7 177°; N9-C10-C11-C12 -63°; C10-C11-C12-C13 -62°      1.67
3          C1-C2-C3-N4 -114°; C2-C3-N4-H23 -180°; C1-C2-C6-C7 -178°; N9-C10-C11-C12 -69°; C10-C11-C12-C13 -63°  5.21
4          C1-C2-C3-N4 57°; C2-C3-N4-H23 -174°; C1-C2-C6-C7 176°; N9-C10-C11-C12 -62°; C10-C11-C12-C13 -63°     6.35
5          C1-C2-C3-N4 -132°; C2-C3-N4-H23 7°; C1-C2-C6-C7 -56°; N9-C10-C11-C12 -63°; C10-C11-C12-C13 -177°     9.17

**C[C@@H](C(N)=O)[C@H]1CCN[C@@H]1CCc1ccccc1**

conformer  shape                                                                                              ΔE (kJ/mol)
1          C1-C2-C3-N4 -123°; C2-C3-N4-H23 -15°; C1-C2-C6-C7 71°; N9-C10-C11-C12 70°; C10-C11-C12-C13 69°     0.00
2          C1-C2-C3-N4 -145°; C2-C3-N4-H23 -169°; C1-C2-C6-C7 86°; N9-C10-C11-C12 158°; C10-C11-C12-C13 65°   9.42
3          C1-C2-C3-N4 -103°; C2-C3-N4-H23 8°; C1-C2-C6-C7 63°; N9-C10-C11-C12 67°; C10-C11-C12-C13 -176°     12.24
4          C1-C2-C3-N4 -113°; C2-C3-N4-H23 -2°; C1-C2-C6-C7 58°; N9-C10-C11-C12 -75°; C10-C11-C12-C13 63°     13.18
5          C1-C2-C3-N4 -143°; C2-C3-N4-H23 -23°; C1-C2-C6-C7 84°; N9-C10-C11-C12 172°; C10-C11-C12-C13 -180°  13.63